Tautomers, calculated (gas phase, 298.15 K, from a machine-learned potential, ±0.6 kcal/mol):

| tautomer A | tautomer B | ΔH (A to B) (kcal/mol) | ΔG (A to B) (kcal/mol) |
| --- | --- | --- | --- |
| C=C(O)NC1CCC([N+](=O)[O-])CC1 | CC(=O)NC1CCC([N+](=O)[O-])CC1 | -25.1 | -26.0 |
| C=C(O)NC1CCC(=[N+]([O-])O)CC1 | CC(=O)NC1CCC([N+](=O)[O-])CC1 | -37.0 | -37.6 |
| CC(O)=NC1CCC([N+](=O)[O-])CC1 | CC(=O)NC1CCC([N+](=O)[O-])CC1 | -14.1 | -14.6 |
| CC(O)=NC1CCC(=[N+]([O-])O)CC1 | CC(=O)NC1CCC([N+](=O)[O-])CC1 | -24.7 | -24.9 |
| CC(O)=NC1CCC(c2ccccc2)CC1 | CC(=O)NC1CCC(c2ccccc2)CC1 | -12.8 | -13.2 |
| C=C(O)NC1CCC(c2ccccc2)CC1 | CC(=O)NC1CCC(c2ccccc2)CC1 | -25.0 | -26.0 |
| C=C(O)OC1CCC(C#N)CC1 | CC(=O)OC1CCC(C#N)CC1 | -26.4 | -27.1 |